Isomers, calculated (gas phase, 298.15 K)

C12H25N5OS2 (±0.3 kcal/mol):

isomer: enthalpy above the lowest of these (kcal/mol)
NN[C@H]1CS[C@@H]([C@H](O)[C@@]23C[C@@H]2CCSCN3)[C@@H](NN)C1: 0.0
NN[C@H]1CS[C@H]([C@@H](O)[C@@]23C[C@@H]2CCSCN3)[C@@H](NN)C1: 3.3
NN[C@H]1CS[C@H]([C@H](O)[C@]23C[C@@H]2CCSCN3)[C@H](NN)C1: 12.2
NN[C@H]1CS[C@H]([C@H](O)[C@@]23C[C@H]2CCSCN3)[C@@H](NN)C1: 13.4

C7H5F3N4O2 (±0.7 kcal/mol):

CC(=O)Nc1ncnnc1C(=O)C(F)(F)F: 0.0
C#Cn1nnc(NOC(F)(F)F)c1C(C)=O: 89.1

C11H19F2N (±0.6 kcal/mol):

C[C@]12CCCC[C@H](F)[C@H]1NCC[C@@H]2F: 0.0
FC(F)[C@H]1NCCCC[C@H]2CCC[C@@H]21: 3.2

C7H11O4P (±0.2 kcal/mol):

CP(C)[C@H]1COC(=O)[C@@H]1C(=O)O: 0.0
CP(C)[C@H]1COC(=O)[C@H]1C(=O)O: 2.7